Deprotonation enthalpies of CSc1cc(C(=O)O)ccn1 (calculated, isolated molecules, 298.15 K, machine-learned potential, ±0.5 kcal/mol)

ion formed: atom; deprotonation enthalpy (kcal/mol)
CSc1cc(C(=O)[O-])ccn1: O; 332.8